## Acidities of CN(C)C1CN(N)CCO1, calculated (isolated molecules, 298.15 K, machine-learned potential, ±0.5 kcal/mol)

ion formed,atom,deprotonation enthalpy (kcal/mol)
CN(C)C1CN([NH-])CCO1,N,387.8